# Computed effects of one substituent (gas phase, 298.15 K, from a machine-learned potential, ±0.5 kcal/mol)

## Bond dissociation enthalpy

| substituent | molecule | product | bond dissociation enthalpy (kcal/mol) |
| --- | --- | --- | --- |
| carbamoyl | NC(=O)CNC(=O)NCC(=O)O | NC(=O)[CH]NC(=O)NCC(=O)O + [H] | 84.5 |
| methoxycarbonyl | COC(=O)CNC(=O)NCC(=O)O | COC(=O)[CH]NC(=O)NCC(=O)O + [H] | 83.8 |
| methylsulfonyl | CS(=O)(=O)CNC(=O)NCC(=O)O | CS(=O)(=O)[CH]NC(=O)NCC(=O)O + [H] | 93.4 |
| methyl | CCNC(=O)NCC(=O)O | C[CH]NC(=O)NCC(=O)O + [H] | 93.0 |
| cyano | N#CCNC(=O)NCC(=O)O | N#C[CH]NC(=O)NCC(=O)O + [H] | 87.0 |

## Deprotonation enthalpy

| substituent | molecule | product | deprotonation enthalpy (kcal/mol) |
| --- | --- | --- | --- |
| acetyl | CCC(N)C(=O)OCC(C)=O | CCC(N)C(=O)O[CH-]C(C)=O | 358.3 |
| methylsulfonyl | CCC(N)C(=O)OCS(C)(=O)=O | CCC(N)C(=O)O[CH-]S(C)(=O)=O | 360.8 |
| methoxycarbonyl | CCC(N)C(=O)OCC(=O)OC | CCC(N)C(=O)O[CH-]C(=O)OC | 364.6 |
| carboxy | CCC(N)C(=O)OCC(=O)O | CCC(N)C(=O)O[CH-]C(=O)O | 360.2 |
| carbamoyl | CCC(N)C(=O)OCC(N)=O | CCC(N)C(=O)O[CH-]C(N)=O | 367.0 |

| substituent | molecule | product | deprotonation enthalpy (kcal/mol) |
| --- | --- | --- | --- |
| aminomethyl | NCc1cccc(S(=O)(=O)NCC(=O)O)c1 | NCc1cccc(S(=O)(=O)[N-]CC(=O)O)c1 | 339.9 |
| ethynyl | C#Cc1cccc(S(=O)(=O)NCC(=O)O)c1 | C#Cc1cccc(S(=O)(=O)[N-]CC(=O)O)c1 | 324.0 |
| mercapto | O=C(O)CNS(=O)(=O)c1cccc(S)c1 | O=C(O)C[N-]S(=O)(=O)c1cccc(S)c1 | 325.2 |
| nitro | O=C(O)CNS(=O)(=O)c1cccc([N+](=O)[O-])c1 | O=C(O)C[N-]S(=O)(=O)c1cccc([N+](=O)[O-])c1 | 318.7 |
| acetamido | CC(=O)Nc1cccc(S(=O)(=O)NCC(=O)O)c1 | CC(=O)Nc1cccc(S(=O)(=O)[N-]CC(=O)O)c1 | 325.6 |